**Calculated electron affinities of radicals (isolated molecules, 298.15 K, from a machine-learned potential, ±2 kJ/mol)**

radical: anion | electron affinity (kJ/mol)
C=CCC([NH])(C#N)C(=C)C: C=CCC([NH-])(C#N)C(=C)C | 183.2
CN(C)[C](OC(=O)c1nnno1)C(=O)O: CN(C)[C-](OC(=O)c1nnno1)C(=O)O | 207.1
O=C([CH]c1ccccc1)NC[N+](=O)[O-]: O=C([CH-]c1ccccc1)NC[N+](=O)[O-] | 219.1
[O]COCn1cnnn1: [O-]COCn1cnnn1 | 324.4
O=C(Cc1ccccc1)[N]C[N+](=O)[O-]: O=C(Cc1ccccc1)[N-]C[N+](=O)[O-] | 350.6